## Bond lengths and angles (computed, gas phase, atoms numbered as in the SMILES, hydrogens last)

### FC(F)(F)O[C@@H]1N[C@@H]2CCNC[C@@H]2[C@H]1C(F)(F)F

bond: length (Å)
- F1-C2: 1.337
- C2-F3: 1.346
- C2-F4: 1.321
- C2-O5: 1.335
- O5-C6: 1.476
- C6-N7: 1.418
- N7-C8: 1.460
- C8-C9: 1.530
- C9-C10: 1.525
- C10-N11: 1.457
- N11-C12: 1.454
- C12-C13: 1.532
- C13-C14: 1.536
- C14-C15: 1.506
- C15-F16: 1.339
- C15-F17: 1.338
- C15-F18: 1.338
- C14-C6: 1.536
- C13-C8: 1.534

angle: value (degrees)
- F1-C2-F3: 106.1
- F1-C2-F4: 108.3
- F1-C2-O5: 112.8
- F3-C2-F4: 108.0
- F3-C2-O5: 112.5
- F4-C2-O5: 108.8
- C2-O5-C6: 115.0
- O5-C6-N7: 114.6
- O5-C6-C14: 105.5
- N7-C6-C14: 104.5
- C6-N7-C8: 109.7
- N7-C8-C9: 115.1
- N7-C8-C13: 100.4
- C9-C8-C13: 112.4

### FC(F)(F)O[C@@H]1N[C@@H]2CCNC[C@H]2[C@H]1C(F)(F)F

bond: length (Å)
- F1-C2: 1.340
- C2-F3: 1.341
- C2-F4: 1.320
- C2-O5: 1.336
- O5-C6: 1.453
- C6-N7: 1.433
- N7-C8: 1.458
- C8-C9: 1.514
- C9-C10: 1.528
- C10-N11: 1.462
- N11-C12: 1.463
- C12-C13: 1.517
- C13-C14: 1.530
- C14-C15: 1.509
- C15-F16: 1.339
- C15-F17: 1.337
- C15-F18: 1.342
- C14-C6: 1.542
- C13-C8: 1.519

angle: value (degrees)
- F1-C2-F3: 106.0
- F1-C2-F4: 108.5
- F1-C2-O5: 112.9
- F3-C2-F4: 108.1
- F3-C2-O5: 112.4
- F4-C2-O5: 108.7
- C2-O5-C6: 114.9
- O5-C6-N7: 111.3
- O5-C6-C14: 106.0
- N7-C6-C14: 106.5
- C6-N7-C8: 109.7
- N7-C8-C9: 117.0
- N7-C8-C13: 101.8
- C9-C8-C13: 109.7

### FC(F)(F)O[C@@H]1N[C@H]2CCNC[C@@H]2[C@@H]1C(F)(F)F

bond: length (Å)
- F1-C2: 1.335
- C2-F3: 1.342
- C2-F4: 1.319
- C2-O5: 1.339
- O5-C6: 1.438
- C6-N7: 1.441
- N7-C8: 1.461
- C8-C9: 1.508
- C9-C10: 1.536
- C10-N11: 1.460
- N11-C12: 1.462
- C12-C13: 1.527
- C13-C14: 1.541
- C14-C15: 1.514
- C15-F16: 1.334
- C15-F17: 1.335
- C15-F18: 1.345
- C14-C6: 1.567
- C13-C8: 1.524

angle: value (degrees)
- F1-C2-F3: 106.3
- F1-C2-F4: 108.6
- F1-C2-O5: 113.2
- F3-C2-F4: 108.2
- F3-C2-O5: 112.0
- F4-C2-O5: 108.4
- C2-O5-C6: 115.3
- O5-C6-N7: 109.6
- O5-C6-C14: 108.6
- N7-C6-C14: 108.0
- C6-N7-C8: 105.7
- N7-C8-C9: 117.0
- N7-C8-C13: 104.5
- C9-C8-C13: 110.8

### FC(F)(F)O[C@@H]1N[C@H]2NCC[C@@H]21

bond: length (Å)
- F1-C2: 1.337
- C2-F3: 1.321
- C2-F4: 1.342
- C2-O5: 1.336
- O5-C6: 1.447
- C6-N7: 1.474
- N7-C8: 1.494
- C8-N9: 1.442
- N9-C10: 1.517
- C10-C11: 1.576
- C11-C12: 1.509
- C12-C6: 1.538
- C12-C8: 1.496

angle: value (degrees)
- F1-C2-F3: 108.2
- F1-C2-F4: 106.3
- F1-C2-O5: 112.8
- F3-C2-F4: 108.2
- F3-C2-O5: 108.7
- F4-C2-O5: 112.5
- C2-O5-C6: 115.0
- O5-C6-N7: 114.4
- O5-C6-C12: 110.1
- N7-C6-C12: 86.3
- C6-N7-C8: 87.3
- N7-C8-N9: 130.8
- N7-C8-C12: 87.1
- N9-C8-C12: 102.4

### FC(F)(F)O[C@@H]1NC[C@@H]2NCC[C@@H]2N1

bond: length (Å)
- F1-C2: 1.331
- C2-F3: 1.320
- C2-F4: 1.343
- C2-O5: 1.341
- O5-C6: 1.427
- C6-N7: 1.443
- N7-C8: 1.464
- C8-C9: 1.516
- C9-N10: 1.461
- N10-C11: 1.476
- C11-C12: 1.550
- C12-C13: 1.521
- C13-N14: 1.469
- N14-C6: 1.432
- C13-C9: 1.539

angle: value (degrees)
- F1-C2-F3: 108.7
- F1-C2-F4: 106.6
- F1-C2-O5: 113.4
- F3-C2-F4: 108.1
- F3-C2-O5: 108.1
- F4-C2-O5: 111.9
- C2-O5-C6: 115.8
- O5-C6-N7: 105.5
- O5-C6-N14: 108.9
- N7-C6-N14: 112.0
- C6-N7-C8: 109.8
- N7-C8-C9: 109.2
- C8-C9-N10: 112.0
- C8-C9-C13: 112.7

### FC(F)(F)O[C@@H]1NC[C@H]2NCC[C@H]2N1

bond: length (Å)
- F1-C2: 1.324
- C2-F3: 1.346
- C2-F4: 1.334
- C2-O5: 1.333
- O5-C6: 1.469
- C6-N7: 1.425
- N7-C8: 1.464
- C8-C9: 1.514
- C9-N10: 1.463
- N10-C11: 1.476
- C11-C12: 1.550
- C12-C13: 1.521
- C13-N14: 1.468
- N14-C6: 1.429
- C13-C9: 1.535

angle: value (degrees)
- F1-C2-F3: 107.8
- F1-C2-F4: 108.4
- F1-C2-O5: 108.7
- F3-C2-F4: 106.2
- F3-C2-O5: 112.0
- F4-C2-O5: 113.6
- C2-O5-C6: 115.7
- O5-C6-N7: 108.7
- O5-C6-N14: 107.1
- N7-C6-N14: 113.9
- C6-N7-C8: 113.4
- N7-C8-C9: 108.9
- C8-C9-N10: 112.2
- C8-C9-C13: 112.6